## Vibrations (computed, gas phase, harmonic)

### CP(C)/C=C/C=C\C=C/CC(=O)O, C10H15O2P

Frequencies (harmonic, cm-1): 10, 26, 30, 48, 59, 95, 108, 156, 165, 199, 211, 225, 261, 270, 328, 360, 362, 456, 473, 526, 530, 629, 648, 686, 706, 721, 726, 798, 817, 829, 853, 894, 908, 929, 952, 968, 978, 985, 1002, 1016, 1075, 1149, 1162, 1219, 1228, 1254, 1283, 1296, 1314, 1324, 1332, 1387, 1415, 1453, 1467, 1467, 1472, 1476, 1482, 1598, 1656, 1682, 1824, 3024, 3026, 3042, 3076, 3090, 3112, 3112, 3130, 3130, 3151, 3164, 3172, 3185, 3202, 3775
Zero-point energy: 600 kJ/mol
Entropy at 298.15 K (vibrations below 60 cm^-1 counted as 60): 538.7 J/(mol K)
Rotational constants (GHz): 2.792, 0.150, 0.148

### CP(C)/C=C/C=C/C=C/CN, C9H16NP

Frequencies (harmonic, cm-1): 25, 47, 56, 69, 120, 141, 177, 194, 199, 215, 223, 261, 274, 281, 318, 377, 394, 445, 534, 551, 688, 721, 781, 802, 820, 835, 857, 888, 899, 929, 934, 953, 968, 994, 1030, 1043, 1130, 1155, 1160, 1172, 1214, 1257, 1303, 1313, 1315, 1319, 1328, 1330, 1362, 1424, 1466, 1467, 1476, 1482, 1510, 1617, 1657, 1670, 1700, 2992, 3023, 3025, 3054, 3090, 3111, 3111, 3129, 3130, 3137, 3138, 3144, 3149, 3153, 3504, 3594
Zero-point energy: 606 kJ/mol
Entropy at 298.15 K (vibrations below 60 cm^-1 counted as 60): 504.1 J/(mol K)
Rotational constants (GHz): 4.167, 0.201, 0.198

### CP(C)/C=C/C=C/C=C\CN, C9H16NP

Frequencies (harmonic, cm-1): 22, 38, 59, 68, 94, 151, 182, 201, 203, 220, 239, 252, 277, 289, 320, 371, 420, 488, 521, 633, 688, 721, 758, 802, 806, 834, 848, 884, 897, 912, 930, 959, 968, 1000, 1024, 1028, 1084, 1147, 1156, 1176, 1213, 1259, 1296, 1314, 1317, 1320, 1330, 1338, 1400, 1453, 1466, 1467, 1477, 1482, 1514, 1611, 1656, 1665, 1690, 3021, 3023, 3026, 3059, 3091, 3111, 3111, 3129, 3129, 3137, 3146, 3147, 3167, 3174, 3502, 3592
Zero-point energy: 607 kJ/mol
Entropy at 298.15 K (vibrations below 60 cm^-1 counted as 60): 503.9 J/(mol K)
Rotational constants (GHz): 2.958, 0.224, 0.221